Computed acidities of NCc1cnc(F)cn1 (isolated molecules, 298.15 K, from a machine-learned potential, ±0.02 eV)

ion formed: atom, deprotonation enthalpy (eV)
[NH-]Cc1cnc(F)cn1: N, 16.503